Effects of one substituent, calculated (isolated molecules, 298.15 K, ±0.03 eV)

**Bond dissociation enthalpy**

substituent	molecule	product	bond dissociation enthalpy (eV)
methoxy	COc1cc(Cc2ccccc2)n[nH]1	COC1=CC(Cc2ccccc2)=N[N]1 + [H]	4.112
ethyl	CCc1cc(Cc2ccccc2)n[nH]1	CCC1=CC(Cc2ccccc2)=N[N]1 + [H]	4.465
acetyl	CC(=O)c1cc(Cc2ccccc2)n[nH]1	CC(=O)C1=CC(Cc2ccccc2)=N[N]1 + [H]	4.681
bromo	Brc1cc(Cc2ccccc2)n[nH]1	BrC1=CC(Cc2ccccc2)=N[N]1 + [H]	4.409
methylsulfonyl	CS(=O)(=O)c1cc(Cc2ccccc2)n[nH]1	CS(=O)(=O)C1=CC(Cc2ccccc2)=N[N]1 + [H]	4.680

**Proton affinity**

substituent	molecule	product	proton affinity (eV)
ethynyl	C#CCC(CN)c1ccc([N+](=O)[O-])cc1	C#CCC(C[NH3+])c1ccc([N+](=O)[O-])cc1	9.567
H	CC(CN)c1ccc([N+](=O)[O-])cc1	CC(C[NH3+])c1ccc([N+](=O)[O-])cc1	9.391
cyano	N#CCC(CN)c1ccc([N+](=O)[O-])cc1	N#CCC(C[NH3+])c1ccc([N+](=O)[O-])cc1	9.338
aminomethyl	NCCC(CN)c1ccc([N+](=O)[O-])cc1	NCCC(C[NH3+])c1ccc([N+](=O)[O-])cc1	10.061
tert-butyl	CC(C)(C)CC(CN)c1ccc([N+](=O)[O-])cc1	CC(C)(C)CC(C[NH3+])c1ccc([N+](=O)[O-])cc1	9.477